## Bond lengths and angles (calculated, gas phase, atoms numbered as in the SMILES, hydrogens last)

### CNCCO

| bond | length (Å) |
| --- | --- |
| C1-N2 | 1.455 |
| N2-C3 | 1.457 |
| C3-C4 | 1.514 |
| C4-O5 | 1.412 |
| C1-H6 | 1.089 |
| C1-H7 | 1.088 |
| C1-H8 | 1.097 |
| N2-H9 | 1.013 |
| C3-H10 | 1.098 |
| C3-H11 | 1.091 |
| C4-H12 | 1.097 |
| C4-H13 | 1.089 |
| O5-H14 | 0.964 |

| angle | value (degrees) |
| --- | --- |
| C1-N2-C3 | 112.7 |
| N2-C3-C4 | 108.8 |
| C3-C4-O5 | 110.8 |

### O=C(CC(=O)C1CCC1)c1ccc([N+](=O)[O-])cc1

| bond | length (Å) |
| --- | --- |
| O1=C2 | 1.213 |
| C2-C3 | 1.516 |
| C3-C4 | 1.527 |
| C4=O5 | 1.211 |
| C4-C6 | 1.500 |
| C6-C7 | 1.538 |
| C7-C8 | 1.544 |
| C8-C9 | 1.543 |
| C2-C10 | 1.496 |
| C10:C11 | 1.396 |
| C11:C12 | 1.390 |
| C12:C13 | 1.384 |
| C13-N14 | 1.472 |
| N14=O15 | 1.221 |
| N14-O16 | 1.222 |
| C13:C17 | 1.388 |
| C17:C18 | 1.385 |
| C9-C6 | 1.564 |
| C18:C10 | 1.397 |
| C3-H19 | 1.088 |
| C3-H20 | 1.089 |
| C6-H21 | 1.090 |
| C7-H22 | 1.087 |
| C7-H23 | 1.088 |
| C8-H24 | 1.088 |
| C8-H25 | 1.087 |
| C9-H26 | 1.090 |
| C9-H27 | 1.087 |
| C11-H28 | 1.081 |
| C12-H29 | 1.078 |
| C17-H30 | 1.078 |
| C18-H31 | 1.080 |

| angle | value (degrees) |
| --- | --- |
| O1-C2-C3 | 120.9 |
| O1-C2-C10 | 120.7 |
| C3-C2-C10 | 118.3 |
| C2-C3-C4 | 111.5 |
| C3-C4-O5 | 120.8 |
| C3-C4-C6 | 116.2 |
| O5-C4-C6 | 122.9 |
| C4-C6-C7 | 118.7 |
| C4-C6-C9 | 114.9 |
| C7-C6-C9 | 88.1 |
| C6-C7-C8 | 88.7 |
| C7-C8-C9 | 88.6 |
| C8-C9-C6 | 87.8 |
| C2-C10-C11 | 122.0 |

### CO[C@H]1[C@@H](Cc2cnno2)C[C@H]1O

| bond | length (Å) |
| --- | --- |
| C1-O2 | 1.419 |
| O2-C3 | 1.413 |
| C3-C4 | 1.543 |
| C4-C5 | 1.519 |
| C5-C6 | 1.485 |
| C6:C7 | 1.355 |
| C7:N8 | 1.376 |
| N8:N9 | 1.253 |
| N9:O10 | 1.437 |
| C4-C11 | 1.545 |
| C11-C12 | 1.543 |
| C12-O13 | 1.398 |
| C12-C3 | 1.554 |
| O10:C6 | 1.335 |
| C1-H14 | 1.091 |
| C1-H15 | 1.093 |
| C1-H16 | 1.086 |
| C3-H17 | 1.092 |
| C4-H18 | 1.090 |
| C5-H19 | 1.088 |
| C5-H20 | 1.091 |
| C7-H21 | 1.073 |
| C11-H22 | 1.087 |
| C11-H23 | 1.091 |
| C12-H24 | 1.088 |
| O13-H25 | 0.962 |

| angle | value (degrees) |
| --- | --- |
| C1-O2-C3 | 112.0 |
| O2-C3-C4 | 110.0 |
| O2-C3-C12 | 110.5 |
| C4-C3-C12 | 87.8 |
| C3-C4-C5 | 117.2 |
| C3-C4-C11 | 89.0 |
| C5-C4-C11 | 118.5 |
| C4-C5-C6 | 111.3 |
| C5-C6-C7 | 133.7 |
| C5-C6-O10 | 118.2 |
| C7-C6-O10 | 108.1 |
| C6-C7-N8 | 107.2 |
| C7-N8-N9 | 110.6 |
| N8-N9-O10 | 107.8 |

### CC(=O)NNC(=S)N[N+](=O)[O-]

| bond | length (Å) |
| --- | --- |
| C1-C2 | 1.500 |
| C2=O3 | 1.216 |
| C2-N4 | 1.365 |
| N4-N5 | 1.371 |
| N5-C6 | 1.322 |
| C6=S7 | 1.660 |
| C6-N8 | 1.399 |
| N8-N9 | 1.384 |
| N9=O10 | 1.220 |
| N9-O11 | 1.213 |
| C1-H12 | 1.087 |
| C1-H13 | 1.087 |
| C1-H14 | 1.087 |
| N4-H15 | 1.011 |
| N5-H16 | 1.015 |
| N8-H17 | 1.009 |

| angle | value (degrees) |
| --- | --- |
| C1-C2-O3 | 124.6 |
| C1-C2-N4 | 114.9 |
| O3-C2-N4 | 120.5 |
| C2-N4-N5 | 116.6 |
| N4-N5-C6 | 119.8 |
| N5-C6-S7 | 124.8 |
| N5-C6-N8 | 117.5 |
| S7-C6-N8 | 117.6 |
| C6-N8-N9 | 127.1 |
| N8-N9-O10 | 118.2 |
| N8-N9-O11 | 114.9 |
| O10-N9-O11 | 126.9 |

### O=CCOC(=O)c1cccc(S)c1

| bond | length (Å) |
| --- | --- |
| O1=C2 | 1.201 |
| C2-C3 | 1.509 |
| C3-O4 | 1.413 |
| O4-C5 | 1.351 |
| C5=O6 | 1.205 |
| C5-C7 | 1.484 |
| C7:C8 | 1.393 |
| C8:C9 | 1.389 |
| C9:C10 | 1.388 |
| C10:C11 | 1.397 |
| C11-S12 | 1.762 |
| C11:C13 | 1.390 |
| C13:C7 | 1.393 |
| C2-H14 | 1.105 |
| C3-H15 | 1.089 |
| C3-H16 | 1.091 |
| C8-H17 | 1.078 |
| C9-H18 | 1.080 |
| C10-H19 | 1.082 |
| S12-H20 | 1.336 |
| C13-H21 | 1.081 |

| angle | value (degrees) |
| --- | --- |
| O1-C2-C3 | 124.0 |
| C2-C3-O4 | 112.1 |
| C3-O4-C5 | 114.0 |
| O4-C5-O6 | 122.9 |
| O4-C5-C7 | 112.3 |
| O6-C5-C7 | 124.8 |
| C5-C7-C8 | 122.2 |
| C5-C7-C13 | 117.1 |
| C8-C7-C13 | 120.7 |
| C7-C8-C9 | 119.1 |
| C8-C9-C10 | 120.6 |
| C9-C10-C11 | 120.2 |
| C10-C11-S12 | 117.8 |
| C10-C11-C13 | 119.5 |

### CC(C)(C)C/C=C\c1cccc([N+](=O)[O-])c1

| bond | length (Å) |
| --- | --- |
| C1-C2 | 1.527 |
| C2-C3 | 1.527 |
| C2-C4 | 1.527 |
| C2-C5 | 1.541 |
| C5-C6 | 1.496 |
| C6=C7 | 1.340 |
| C7-C8 | 1.473 |
| C8:C9 | 1.399 |
| C9:C10 | 1.389 |
| C10:C11 | 1.389 |
| C11:C12 | 1.385 |
| C12-N13 | 1.470 |
| N13=O14 | 1.222 |
| N13-O15 | 1.222 |
| C12:C16 | 1.385 |
| C16:C8 | 1.396 |
| C1-H17 | 1.091 |
| C1-H18 | 1.091 |
| C1-H19 | 1.090 |
| C3-H20 | 1.090 |
| C3-H21 | 1.091 |
| C3-H22 | 1.091 |
| C4-H23 | 1.091 |
| C4-H24 | 1.091 |
| C4-H25 | 1.091 |
| C5-H26 | 1.096 |
| C5-H27 | 1.091 |
| C6-H28 | 1.084 |
| C7-H29 | 1.084 |
| C9-H30 | 1.082 |
| C10-H31 | 1.080 |
| C11-H32 | 1.078 |
| C16-H33 | 1.078 |

| angle | value (degrees) |
| --- | --- |
| C1-C2-C3 | 109.8 |
| C1-C2-C4 | 109.0 |
| C1-C2-C5 | 111.2 |
| C3-C2-C4 | 109.3 |
| C3-C2-C5 | 109.8 |
| C4-C2-C5 | 107.7 |
| C2-C5-C6 | 114.2 |
| C5-C6-C7 | 127.5 |
| C6-C7-C8 | 127.0 |
| C7-C8-C9 | 119.4 |
| C7-C8-C16 | 122.1 |
| C9-C8-C16 | 118.4 |
| C8-C9-C10 | 121.3 |
| C9-C10-C11 | 120.3 |